Reaction enthalpies from bond strengths, computed (isolated molecules, 298.15 K, bond dissociation enthalpies in kJ/mol, from a machine-learned potential, ±1.9 kJ/mol)

NCc1ccc(Cl)nc1 + O → OCc1ccc(Cl)nc1 + N; broken C-N in NCc1ccc(Cl)nc1 308.3, O-H in O 496.4; formed C-O in OCc1ccc(Cl)nc1 340.2, N-H in N 448.6; ΔH 804.7 - 788.8 = 15.9 kJ/mol

CC(Cl)Cl + F → CC(F)(Cl)Cl + [H][H]; broken C-H in CC(Cl)Cl 397.4, F-H in F 570.3; formed C-F in CC(F)(Cl)Cl 458.8, H-H in [H][H] 435.4; ΔH 967.7 - 894.2 = 73.5 kJ/mol